Calculated vibrations (isolated molecules, harmonic)

**COc1ccc(COCOCC(C)(C)C)cc1, C14H22O3**

Vibrational wavenumbers, cm⁻¹: 13, 20, 30, 37, 64, 98, 116, 154, 184, 208, 222, 256, 258, 264, 266, 293, 333, 335, 351, 372, 398, 409, 422, 433, 479, 500, 523, 592, 634, 646, 723, 771, 779, 825, 839, 858, 931, 942, 947, 954, 955, 959, 964, 981, 1001, 1008, 1033, 1062, 1082, 1086, 1097, 1128, 1157, 1183, 1192, 1196, 1214, 1238, 1242, 1263, 1278, 1293, 1308, 1323, 1333, 1337, 1357, 1398, 1400, 1401, 1410, 1431, 1444, 1456, 1480, 1484, 1492, 1495, 1503, 1504, 1506, 1512, 1515, 1518, 1525, 1529, 1555, 1632, 1665, 2982, 3022, 3024, 3025, 3030, 3033, 3041, 3042, 3090, 3095, 3096, 3099, 3100, 3105, 3106, 3117, 3125, 3159, 3173, 3181, 3205, 3220
Zero-point energy: 214.0 kcal/mol
Entropy at 298.15 K (vibrations below 60 cm^-1 counted as 60): 572.5 J/(mol K)
Rotational constants (GHz): 1.006, 0.184, 0.169

**CC(=O)CCC(=N)c1ccncc1, C10H12N2O**

Vibrational wavenumbers, cm⁻¹: 28, 43, 55, 87, 122, 131, 181, 259, 289, 308, 378, 383, 421, 464, 518, 578, 605, 647, 676, 742, 760, 774, 829, 875, 895, 922, 953, 973, 987, 1004, 1009, 1011, 1049, 1089, 1093, 1108, 1198, 1218, 1225, 1242, 1252, 1256, 1334, 1355, 1383, 1406, 1431, 1443, 1450, 1473, 1474, 1486, 1529, 1597, 1643, 1678, 1769, 3041, 3045, 3054, 3102, 3116, 3122, 3164, 3173, 3177, 3193, 3204, 3451
Zero-point energy: 128.6 kcal/mol
Entropy at 298.15 K (vibrations below 60 cm^-1 counted as 60): 465.5 J/(mol K)
Rotational constants (GHz): 1.919, 0.428, 0.386

**C1CN[C@@H]2CSCN[C@H]2C1, C7H14N2S**

Vibrational wavenumbers, cm⁻¹: 113, 138, 222, 284, 295, 324, 343, 381, 420, 445, 506, 537, 582, 678, 764, 779, 803, 832, 879, 890, 912, 936, 981, 1011, 1036, 1073, 1091, 1128, 1143, 1158, 1169, 1187, 1212, 1238, 1262, 1273, 1288, 1320, 1332, 1338, 1364, 1380, 1388, 1395, 1402, 1470, 1478, 1483, 1484, 1492, 1500, 1504, 2882, 2959, 3020, 3021, 3024, 3031, 3041, 3067, 3078, 3092, 3111, 3116, 3489, 3502
Zero-point energy: 134.5 kcal/mol
Entropy at 298.15 K (vibrations below 60 cm^-1 counted as 60): 383.6 J/(mol K)
Rotational constants (GHz): 2.329, 0.835, 0.652

**O=[N+]([O-])c1ccc(C/C(O)=C/CCO)cc1, C11H13NO4**

Vibrational wavenumbers, cm⁻¹: 20, 27, 44, 57, 75, 119, 167, 189, 208, 230, 251, 296, 317, 333, 387, 410, 418, 484, 491, 529, 590, 630, 641, 677, 689, 720, 766, 776, 814, 828, 849, 871, 890, 919, 935, 958, 984, 995, 1036, 1046, 1089, 1103, 1120, 1134, 1174, 1184, 1198, 1220, 1231, 1271, 1318, 1333, 1336, 1346, 1368, 1386, 1398, 1436, 1448, 1450, 1479, 1482, 1524, 1534, 1582, 1648, 1655, 1727, 3028, 3030, 3051, 3080, 3095, 3116, 3184, 3187, 3201, 3234, 3234, 3611, 3866
Zero-point energy: 145.5 kcal/mol
Entropy at 298.15 K (vibrations below 60 cm^-1 counted as 60): 520.2 J/(mol K)
Rotational constants (GHz): 1.056, 0.228, 0.219